**Bond lengths and angles (computed, gas phase, atoms numbered as in the SMILES, hydrogens last)**

CCOCC(C)(C)[C@H]1C[C@@]2(C=O)CCCC[C@H]12

bond: length (Å)
- C1-C2: 1.509
- C2-O3: 1.412
- O3-C4: 1.411
- C4-C5: 1.523
- C5-C6: 1.526
- C5-C7: 1.529
- C5-C8: 1.529
- C8-C9: 1.560
- C9-C10: 1.562
- C10-C11: 1.510
- C11=O12: 1.208
- C10-C13: 1.516
- C13-C14: 1.541
- C14-C15: 1.540
- C15-C16: 1.541
- C16-C17: 1.512
- C17-C8: 1.547
- C17-C10: 1.529

angle: value (degrees)
- C1-C2-O3: 108.4
- C2-O3-C4: 112.0
- O3-C4-C5: 110.1
- C4-C5-C6: 109.2
- C4-C5-C7: 107.5
- C4-C5-C8: 109.3
- C6-C5-C7: 109.4
- C6-C5-C8: 113.3
- C7-C5-C8: 108.1
- C5-C8-C9: 121.7
- C5-C8-C17: 120.3
- C9-C8-C17: 86.3
- C8-C9-C10: 87.1
- C9-C10-C11: 105.6

CCOCC(C)(C)[C@H]1C[C@@]2(C=O)CCCC[C@@H]12

bond: length (Å)
- C1-C2: 1.509
- C2-O3: 1.412
- O3-C4: 1.408
- C4-C5: 1.529
- C5-C6: 1.528
- C5-C7: 1.529
- C5-C8: 1.531
- C8-C9: 1.547
- C9-C10: 1.540
- C10-C11: 1.508
- C11=O12: 1.206
- C10-C13: 1.528
- C13-C14: 1.524
- C14-C15: 1.523
- C15-C16: 1.524
- C16-C17: 1.526
- C17-C8: 1.557
- C17-C10: 1.567

angle: value (degrees)
- C1-C2-O3: 108.3
- C2-O3-C4: 112.1
- O3-C4-C5: 110.6
- C4-C5-C6: 109.6
- C4-C5-C7: 106.1
- C4-C5-C8: 107.1
- C6-C5-C7: 109.5
- C6-C5-C8: 108.9
- C7-C5-C8: 115.5
- C5-C8-C9: 122.8
- C5-C8-C17: 125.7
- C9-C8-C17: 88.5
- C8-C9-C10: 87.2
- C9-C10-C11: 111.2

CCOCC(C)(C)[C@H]1CCC[C@@](OC)(SC)O1

bond: length (Å)
- C1-C2: 1.509
- C2-O3: 1.412
- O3-C4: 1.411
- C4-C5: 1.529
- C5-C6: 1.527
- C5-C7: 1.528
- C5-C8: 1.535
- C8-C9: 1.519
- C9-C10: 1.524
- C10-C11: 1.523
- C11-C12: 1.519
- C12-O13: 1.398
- O13-C14: 1.423
- C12-S15: 1.835
- S15-C16: 1.801
- C12-O17: 1.403
- O17-C8: 1.440

angle: value (degrees)
- C1-C2-O3: 108.5
- C2-O3-C4: 111.7
- O3-C4-C5: 109.8
- C4-C5-C6: 109.4
- C4-C5-C7: 108.9
- C4-C5-C8: 107.2
- C6-C5-C7: 110.0
- C6-C5-C8: 111.9
- C7-C5-C8: 109.3
- C5-C8-C9: 115.7
- C5-C8-O17: 106.6
- C9-C8-O17: 110.1
- C8-C9-C10: 109.8
- C9-C10-C11: 109.8

CCOCC(C)(C)[C@H]1CCCO[C@H](C#N)C1

bond: length (Å)
- C1-C2: 1.509
- C2-O3: 1.413
- O3-C4: 1.411
- C4-C5: 1.526
- C5-C6: 1.531
- C5-C7: 1.529
- C5-C8: 1.556
- C8-C9: 1.538
- C9-C10: 1.531
- C10-C11: 1.522
- C11-O12: 1.427
- O12-C13: 1.403
- C13-C14: 1.486
- C14#N15: 1.157
- C13-C16: 1.533
- C16-C8: 1.533

angle: value (degrees)
- C1-C2-O3: 108.4
- C2-O3-C4: 111.8
- O3-C4-C5: 111.4
- C4-C5-C6: 106.7
- C4-C5-C7: 109.2
- C4-C5-C8: 113.1
- C6-C5-C7: 107.9
- C6-C5-C8: 108.9
- C7-C5-C8: 110.8
- C5-C8-C9: 113.6
- C5-C8-C16: 112.0
- C9-C8-C16: 112.4
- C8-C9-C10: 115.1
- C9-C10-C11: 116.1

CCOCC(C)(C)Cc1nncc(CCO)n1

bond: length (Å)
- C1-C2: 1.517
- C2-O3: 1.418
- O3-C4: 1.411
- C4-C5: 1.525
- C5-C6: 1.526
- C5-C7: 1.527
- C5-C8: 1.546
- C8-C9: 1.495
- C9:N10: 1.330
- N10:N11: 1.335
- N11:C12: 1.321
- C12:C13: 1.402
- C13-C14: 1.502
- C14-C15: 1.522
- C15-O16: 1.413
- C13:N17: 1.322
- N17:C9: 1.347

angle: value (degrees)
- C1-C2-O3: 113.2
- C2-O3-C4: 113.4
- O3-C4-C5: 110.0
- C4-C5-C6: 110.0
- C4-C5-C7: 107.6
- C4-C5-C8: 111.3
- C6-C5-C7: 109.7
- C6-C5-C8: 110.9
- C7-C5-C8: 107.3
- C5-C8-C9: 114.7
- C8-C9-N10: 117.3
- C8-C9-N17: 117.3
- N10-C9-N17: 125.4
- C9-N10-N11: 118.4

CCOCC(C)(C)N(O)C(=O)c1conn1

bond: length (Å)
- C1-C2: 1.509
- C2-O3: 1.416
- O3-C4: 1.409
- C4-C5: 1.527
- C5-C6: 1.522
- C5-C7: 1.524
- C5-N8: 1.485
- N8-O9: 1.408
- N8-C10: 1.367
- C10=O11: 1.229
- C10-C12: 1.475
- C12:C13: 1.353
- C13:O14: 1.326
- O14:N15: 1.437
- N15:N16: 1.252
- N16:C12: 1.378

angle: value (degrees)
- C1-C2-O3: 108.0
- C2-O3-C4: 112.8
- O3-C4-C5: 108.2
- C4-C5-C6: 110.3
- C4-C5-C7: 109.8
- C4-C5-N8: 108.0
- C6-C5-C7: 108.9
- C6-C5-N8: 112.3
- C7-C5-N8: 107.6
- C5-N8-O9: 108.8
- C5-N8-C10: 126.5
- O9-N8-C10: 109.6
- N8-C10-O11: 120.2
- N8-C10-C12: 120.2